**Conformers, computed (gas phase, atoms numbered as in the SMILES, hydrogens last, from a machine-learned potential, ±0.004 eV)**

COC(=O)[C@@H]1CCC[C@H]1C1CC1:

conformer: shape, energy above the lowest (eV)
1: C1-O2-C3-O4 1°; O2-C3-C5-C6 -129°; C8-C9-C10-C11 -88°, 0.000
2: C1-O2-C3-O4 -1°; O2-C3-C5-C6 -87°; C8-C9-C10-C11 -88°, 0.015
3: C1-O2-C3-O4 1°; O2-C3-C5-C6 -163°; C8-C9-C10-C11 -84°, 0.037
4: C1-O2-C3-O4 0°; O2-C3-C5-C6 48°; C8-C9-C10-C11 -157°, 0.061
5: C1-O2-C3-O4 1°; O2-C3-C5-C6 -166°; C8-C9-C10-C11 46°, 0.064

CC(=O)NC/C=C\N:

1: C1-C2-N4-C5 176°; C2-N4-C5-C6 -88°; N4-C5-C6-C7 93°; C6-C7-N8-H17 -29°; hydrogen bond N8-H···O3 1.97 Å, 0.000
2: C1-C2-N4-C5 176°; C2-N4-C5-C6 -103°; N4-C5-C6-C7 70°; C6-C7-N8-H17 13°; hydrogen bond N8-H···O3 2.04 Å, 0.039
3: C1-C2-N4-C5 -179°; C2-N4-C5-C6 -171°; N4-C5-C6-C7 68°; C6-C7-N8-H17 18°, 0.158
4: C1-C2-N4-C5 -174°; C2-N4-C5-C6 -167°; N4-C5-C6-C7 68°; C6-C7-N8-H17 -160°, 0.166

C=C[C@@H](C#CC)O/C=C/CN:

1: C1-C2-C3-C4 6°; C2-C3-O7-C8 163°; C3-O7-C8-C9 3°; C8-C9-C10-N11 113°; C9-C10-N11-H23 64°, 0.000
2: C1-C2-C3-C4 115°; C2-C3-O7-C8 79°; C3-O7-C8-C9 1°; C8-C9-C10-N11 121°; C9-C10-N11-H23 179°, 0.050
3: C1-C2-C3-C4 117°; C2-C3-O7-C8 167°; C3-O7-C8-C9 2°; C8-C9-C10-N11 -1°; C9-C10-N11-H23 60°, 0.053
4: C1-C2-C3-C4 112°; C2-C3-O7-C8 78°; C3-O7-C8-C9 0°; C8-C9-C10-N11 117°; C9-C10-N11-H23 64°, 0.058
5: C1-C2-C3-C4 7°; C2-C3-O7-C8 162°; C3-O7-C8-C9 6°; C8-C9-C10-N11 114°; C9-C10-N11-H23 173°, 0.061

C=C[C@@H](C#CC)O/C=C\CN:

1: C1-C2-C3-C4 6°; C2-C3-O7-C8 168°; C3-O7-C8-C9 159°; C8-C9-C10-N11 -128°; C9-C10-N11-H23 -178°, 0.000
2: C1-C2-C3-C4 6°; C2-C3-O7-C8 168°; C3-O7-C8-C9 -172°; C8-C9-C10-N11 129°; C9-C10-N11-H23 -65°, 0.009
3: C1-C2-C3-C4 118°; C2-C3-O7-C8 174°; C3-O7-C8-C9 172°; C8-C9-C10-N11 -120°; C9-C10-N11-H23 -61°, 0.023
4: C1-C2-C3-C4 -134°; C2-C3-O7-C8 -73°; C3-O7-C8-C9 174°; C8-C9-C10-N11 112°; C9-C10-N11-H23 -56°, 0.025
5: C1-C2-C3-C4 123°; C2-C3-O7-C8 70°; C3-O7-C8-C9 -160°; C8-C9-C10-N11 129°; C9-C10-N11-H23 -64°, 0.033

C#Cc1cc(COC)on1:

1: C4-C5-C6-O7 0°; C5-C6-O7-C8 180°, 0.000
2: C4-C5-C6-O7 -21°; C5-C6-O7-C8 -77°, 0.005
3: C4-C5-C6-O7 46°; C5-C6-O7-C8 70°, 0.009
4: C4-C5-C6-O7 114°; C5-C6-O7-C8 -66°, 0.018

CO/C=N\OC(=O)CC#N:

1: C1-O2-C3-N4 176°; C3-N4-O5-C6 -179°; N4-O5-C6-O7 -1°; O5-C6-C8-C9 -28°, 0.000
2: C1-O2-C3-N4 180°; C3-N4-O5-C6 -172°; N4-O5-C6-O7 -175°; O5-C6-C8-C9 66°, 0.002
3: C1-O2-C3-N4 180°; C3-N4-O5-C6 180°; N4-O5-C6-O7 179°; O5-C6-C8-C9 -180°, 0.008
4: C1-O2-C3-N4 -180°; C3-N4-O5-C6 180°; N4-O5-C6-O7 0°; O5-C6-C8-C9 180°, 0.010